# Heats of reaction, calculated (isolated molecules, 298.15 K, machine-learned potential, ±0.6 kcal/mol)

| reaction | type | heat of reaction (kcal/mol) |
| --- | --- | --- |
| CC(C)(C)c1nc[nH]n1 + O[N+](=O)[O-] = CC(C)(C)c1n[nH]c([N+](=O)[O-])n1 + O | nitration of the aromatic ring with nitric acid | -23.1 |
| CC(C)(C)c1nc[nH]n1 + C = CC + CC(C)c1nc[nH]n1 | exchange of groups with methane | 4.0 |
| CC(C)(C)c1nc[nH]n1 + ClCl = CC(C)(CCl)c1nc[nH]n1 + Cl | chlorination of a saturated carbon | -29.8 |
| N#CCC(=O)OCBr + ClCl = N#CCC(=O)OC(Cl)Br + Cl | chlorination of a saturated carbon | -24.0 |
| N#CCC(=O)OCBr + N = N#CCC(=O)OCN + Br | exchange of bromine for amino | -4.0 |
| N#CCC(=O)OCBr + ClCl = N#CC(Cl)C(=O)OCBr + Cl | chlorination of a saturated carbon | -19.0 |
| N#CCC(=O)OCBr + C = CCC#N + O=COCBr | exchange of groups with methane | 6.0 |